Reaction thermochemistry, computed (gas phase, 298.15 K, ±3 kJ/mol)

| reaction | heat of reaction (kJ/mol) | ΔG (kJ/mol) |
| --- | --- | --- |
| CC#CNC(=S)NC(N)=O + methane, C -> C#CNC(=S)NC(N)=O + ethane, CC | 32 | 33 |
| CC#CNC(=S)NC(N)=O + chlorine, ClCl -> NC(=O)NC(=S)NC#CCCl + hydrogen chloride, Cl | -99 | -94 |
| CN=C(CP(C)C)OC + hydrogen, [H][H] -> CNC(CP(C)C)OC | -52 | -16 |
| CN=C(CP(C)C)OC + methane, C -> CCP(C)C + CN=COC | 32 | 21 |
| N#CCCC(=O)NCOc1ccccc1 + nitric acid, O[N+](=O)[O-] -> N#CCCC(=O)NCOc1ccccc1[N+](=O)[O-] + water, O | -105 | -96 |
| N#CCCC(=O)NCOc1ccccc1 + methane, C -> CC(=O)NCOc1ccccc1 + CCC#N | 9 | -3 |
| CC(NC(=O)c1ccccc1)C(C)(C)C + chlorine, ClCl -> CC(C)(C)C(C)(Cl)NC(=O)c1ccccc1 + hydrogen chloride, Cl | -117 | -111 |
| CC(NC(=O)c1ccccc1)C(C)(C)C + nitric acid, O[N+](=O)[O-] -> CC(NC(=O)c1ccc([N+](=O)[O-])cc1)C(C)(C)C + water, O | -125 | -118 |
| O=C(C[N+](=O)[O-])CC(F)(F)F + hydrogen, [H][H] -> O=[N+]([O-])CC(O)CC(F)(F)F | -92 | -54 |
| C=CCC(=C=O)CC#N + methane, C -> C=CCC(C)=C=O + acetonitrile, CC#N | 1 | -5 |
| C=CCC(=C=O)CC#N + hydrogen bromide, Br -> N#CCC(=C=O)CCCBr | -70 | -23 |
| N#CN1CCN(Cc2ccccc2)CC1 + chlorine, ClCl -> N#CN1CCN(Cc2ccccc2Cl)CC1 + hydrogen chloride, Cl | -121 | -117 |
| N#CN1CCN(Cc2ccccc2)CC1 + chlorine, ClCl -> N#CN1CCN(Cc2ccccc2)CC1Cl + hydrogen chloride, Cl | -118 | -114 |
| N#Cc1cc2cccc([N+](=O)[O-])c2[nH]1 + methane, C -> hydrogen cyanide, C#N + Cc1cc2cccc([N+](=O)[O-])c2[nH]1 | 17 | 14 |
| N#Cc1cc2cccc([N+](=O)[O-])c2[nH]1 + 3 hydrogen, [H][H] -> N#Cc1cc2cccc(N)c2[nH]1 + 2 water, O | -447 | -435 |
| O=C(NC(S)S)c1ccccc1 + methane, C -> toluene, Cc1ccccc1 + O=CNC(S)S | 39 | 26 |
| O=C(NC(S)S)c1ccccc1 + nitric acid, O[N+](=O)[O-] -> O=C(NC(S)S)c1ccc([N+](=O)[O-])cc1 + water, O | -120 | -114 |
| CS(=O)(=O)CC(=O)N=[N+]=[N-] + acetylene, C#C -> CS(=O)(=O)CC(=O)n1ccnn1 | -248 | -194 |
| CS(=O)(=O)CC(=O)N=[N+]=[N-] -> CS(=O)(=O)CN=C=O + nitrogen, N#N | -227 | -273 |
| COC(Cc1ccc([N+](=O)[O-])cc1)(OC)B(O)O + chlorine, ClCl -> COC(Cc1ccc([N+](=O)[O-])cc1)(OCCl)B(O)O + hydrogen chloride, Cl | -126 | -122 |
| COC(Cc1ccc([N+](=O)[O-])cc1)(OC)B(O)O + methane, C -> COC(C)(OC)B(O)O + Cc1ccc([N+](=O)[O-])cc1 | 12 | -4 |
| Nc1nc(=O)[nH]cc1CO + chlorine, ClCl -> Nc1nc(=O)[nH]cc1C(O)Cl + hydrogen chloride, Cl | -130 | -128 |
| Nc1nc(=O)[nH]cc1CO -> Nc1nc(=O)[nH]cc1C=O + hydrogen, [H][H] | 46 | 10 |